**Interaction energies of NCC(=S)Br and FC(F)F, Br···C, computed (gas phase, molecules kept rigid in the shapes that they have in contact, zero with the same shapes far apart, from a machine-learned potential, ±0.1 kcal/mol)**

distance (Å),energy (kcal/mol)
3.27,-2.0
3.47,-3.1
3.67,-3.4
3.87,-3.2
4.07,-2.9
4.37,-2.3
4.67,-1.7
5.17,-1.1
5.67,-0.7
6.67,-0.3
7.67,-0.1
9.67,0.0